# Effects of one substituent (calculated, gas phase, 298.15 K, ±0.03 eV)

## Bond dissociation enthalpy

| substituent | molecule | product | bond dissociation enthalpy (eV) |
| --- | --- | --- | --- |
| methoxymethyl | C=C(C)CCCCOC | [CH2]C(=C)C + [CH2]CCOC | 3.309 |
| 4-aminophenyl | C=C(C)CCCc1ccc(N)cc1 | [CH2]C(=C)C + [CH2]Cc1ccc(N)cc1 | 3.339 |
| ethyl | C=C(C)CCCCC | [CH2]C(=C)C + [CH2]CCC | 3.288 |
| propargyl | C#CCCCCC(=C)C | C#CCC[CH2] + [CH2]C(=C)C | 3.314 |
| H | C=C(C)CCC | [CH2]C(=C)C + [CH2]C | 3.270 |
| bromo | C=C(C)CCCBr | [CH2]C(=C)C + [CH2]CBr | 3.239 |
| oxiranyl | C=C(C)CCCC1CO1 | [CH2]C(=C)C + [CH2]CC1CO1 | 3.312 |
| carbamoyl | C=C(C)CCCC(N)=O | [CH2]C(=C)C + [CH2]CC(N)=O | 3.342 |

## Oxime formation with NO

| substituent | molecule | product | reaction enthalpy (eV) |
| --- | --- | --- | --- |
| 4-methylphenyl | COC(=O)C(=O)c1ccc(C)cc1 | COC(=O)C(=NO)c1ccc(C)cc1 + O | -0.493 |
| H | COC(=O)C=O | COC(=O)C=NO + O | -0.728 |
| methyl | COC(=O)C(C)=O | COC(=O)C(C)=NO + O | -0.620 |
| oxiranyl | COC(=O)C(=O)C1CO1 | COC(=O)C(=NO)C1CO1 + O | -0.498 |
| carboxymethyl | COC(=O)C(=O)CC(=O)O | COC(=O)C(CC(=O)O)=NO + O | -0.637 |
| 4-chlorophenyl | COC(=O)C(=O)c1ccc(Cl)cc1 | COC(=O)C(=NO)c1ccc(Cl)cc1 + O | -0.512 |
| methoxycarbonyl | COC(=O)C(=O)C(=O)OC | COC(=O)C(=NO)C(=O)OC + O | -0.706 |
| cyclopropyl | COC(=O)C(=O)C1CC1 | COC(=O)C(=NO)C1CC1 + O | -0.353 |
| dimethylphosphino | COC(=O)C(=O)P(C)C | COC(=O)C(=NO)P(C)C + O | -0.575 |
| dihydroxyboryl | COC(=O)C(=O)B(O)O | COC(=O)C(=NO)B(O)O + O | -0.874 |